**Heats of reaction (computed, isolated molecules, 298.15 K, ±0.03 eV)**

| reaction | type | reaction enthalpy (eV) |
| --- | --- | --- |
| CC(C)CC(=O)CP(=O)(O)O + hydroxylamine, NO = CC(C)CC(CP(=O)(O)O)=NO + water, O | oxime formation | -0.410 |
| CC(C)CC(=O)CS + chlorine, ClCl = CC(C)CC(=O)C(S)Cl + hydrogen chloride, Cl | chlorination of a saturated carbon | -1.145 |
| CC(C)CC(=O)C[N+](=O)[O-] + methylamine, CN = CN=C(CC(C)C)C[N+](=O)[O-] + water, O | imine formation with methylamine | -0.084 |